**Calculated bond dissociation enthalpies (isolated molecules, 298.15 K, some bonds left out, ±0.6 kcal/mol)**

COC(=O)Nc1nsc(C#N)n1

| bond | radicals formed | bond dissociation enthalpy (kcal/mol) |
| --- | --- | --- |
| C-C | COC(=O)Nc1n[c]sn1 + [C]#N | 127.7 |
| C-N | COC([NH])=O + N#Cc1n[c]ns1 | 113.9 |
| N-H | COC(=O)[N]c1nsc(C#N)n1 + [H] | 102.8 |
| C-H | [CH2]OC(=O)Nc1nsc(C#N)n1 + [H] | 99.9 |
| C-O | C[O] + N#Cc1nc(N[C]=O)ns1 | 99.8 |
| C-N | CO[C]=O + N#Cc1nc([NH])ns1 | 92.2 |
| C-O | [CH3] + N#Cc1nc(NC([O])=O)ns1 | 88.4 |

COC(=O)OB(O)c1ncc(O)nn1

| bond | radicals formed | bond dissociation enthalpy (kcal/mol) |
| --- | --- | --- |
| B-O | COC(=O)O[B]c1ncc(O)nn1 + [OH] | 155.9 |
| B-O | COC([O])=O + O[B]c1ncc(O)nn1 | 137.7 |
| O-H | COC(=O)OB([O])c1ncc(O)nn1 + [H] | 118.5 |
| C-B | COC(=O)O[B]O + Oc1cn[c]nn1 | 116.8 |
| C-O | COC(=O)OB(O)c1nc[c]nn1 + [OH] | 115.3 |
| C-O | CO[C]=O + [O]B(O)c1ncc(O)nn1 | 104.9 |
| C-H | COC(=O)OB(O)c1n[c]c(O)nn1 + [H] | 104.7 |
| C-O | C[O] + O=[C]OB(O)c1ncc(O)nn1 | 102.1 |
| C-H | [CH2]OC(=O)OB(O)c1ncc(O)nn1 + [H] | 100.5 |
| O-H | COC(=O)OB(O)c1ncc([O])nn1 + [H] | 88.7 |
| C-O | [CH3] + [O]C(=O)OB(O)c1ncc(O)nn1 | 87.9 |

COC(=O)OB(O)c1nnoc1C=C(C)S(C)(=O)=O

| bond | radicals formed | bond dissociation enthalpy (kcal/mol) |
| --- | --- | --- |
| B-O | COC(=O)O[B]c1nnoc1C=C(C)S(C)(=O)=O + [OH] | 155.5 |
| B-O | COC([O])=O + CC(=Cc1onnc1[B]O)S(C)(=O)=O | 139.8 |
| C-B | COC(=O)O[B]O + CC(=Cc1[c]nno1)S(C)(=O)=O | 133.9 |
| O-H | COC(=O)OB([O])c1nnoc1C=C(C)S(C)(=O)=O + [H] | 120.4 |
| C-O | CO[C]=O + CC(=Cc1onnc1B([O])O)S(C)(=O)=O | 109.5 |
| C-O | C[O] + CC(=Cc1onnc1B(O)O[C]=O)S(C)(=O)=O | 106.3 |
| C-H | COC(=O)OB(O)c1nnoc1[C]=C(C)S(C)(=O)=O + [H] | 104.9 |
| C-C | COC(=O)OB(O)c1nnoc1C=[C]S(C)(=O)=O + [CH3] | 104.8 |
| C-H | [CH2]S(=O)(=O)C(C)=Cc1onnc1B(O)OC(=O)OC + [H] | 104.2 |
| C-H | [CH2]OC(=O)OB(O)c1nnoc1C=C(C)S(C)(=O)=O + [H] | 100.7 |
| C-O | [CH3] + CC(=Cc1onnc1B(O)OC([O])=O)S(C)(=O)=O | 91.2 |
| C-H | [CH2]C(=Cc1onnc1B(O)OC(=O)OC)S(C)(=O)=O + [H] | 84.0 |
| C-S | C[C]=Cc1onnc1B(O)OC(=O)OC + C[S](=O)=O | 77.1 |
| C-S | COC(=O)OB(O)c1nnoc1C=C(C)[S](=O)=O + [CH3] | 71.9 |

COC(=O)OB(OCN)C(C#N)N(c1nnon1)c1nnsn1

| bond | radicals formed | bond dissociation enthalpy (kcal/mol) |
| --- | --- | --- |
| B-O | COC([O])=O + N#CC([B]OCN)N(c1nnon1)c1nnsn1 | 137.9 |
| C-C | COC(=O)OB([CH]N(c1nnon1)c1nnsn1)OCN + [C]#N | 105.1 |
| C-O | CO[C]=O + N#CC(B([O])OCN)N(c1nnon1)c1nnsn1 | 104.7 |
| N-H | COC(=O)OB(OC[NH])C(C#N)N(c1nnon1)c1nnsn1 + [H] | 103.5 |
| C-O | C[O] + N#CC(B(O[C]=O)OCN)N(c1nnon1)c1nnsn1 | 102.3 |
| C-N | COC(=O)OB(OCN)C(C#N)[N]c1nnsn1 + [c]1nnon1 | 101.4 |
| C-H | [CH2]OC(=O)OB(OCN)C(C#N)N(c1nnon1)c1nnsn1 + [H] | 100.8 |
| C-B | COC(=O)O[B]OCN + N#C[CH]N(c1nnon1)c1nnsn1 | 97.7 |
| C-H | COC(=O)OB(O[CH]N)C(C#N)N(c1nnon1)c1nnsn1 + [H] | 97.6 |
| C-O | COC(=O)OB([O])C(C#N)N(c1nnon1)c1nnsn1 + [CH2]N | 96.9 |
| C-N | [CH2]OB(OC(=O)OC)C(C#N)N(c1nnon1)c1nnsn1 + [NH2] | 91.6 |
| C-O | [CH3] + N#CC(B(OCN)OC([O])=O)N(c1nnon1)c1nnsn1 | 88.6 |
| C-H | COC(=O)OB(OCN)[C](C#N)N(c1nnon1)c1nnsn1 + [H] | 85.9 |

COC(=O)OC(=O)OB(OC(C)CF)n1nnnc1OC(F)(F)F

| bond | radicals formed | bond dissociation enthalpy (kcal/mol) |
| --- | --- | --- |
| B-O | COC(=O)OC(=O)O[B]n1nnnc1OC(F)(F)F + CC([O])CF | 141.3 |
| B-O | COC(=O)OC([O])=O + CC(CF)O[B]n1nnnc1OC(F)(F)F | 133.4 |
| C-F | COC(=O)OC(=O)OB(OC(C)CF)n1nnnc1O[C](F)F + [F] | 127.0 |
| B-N | COC(=O)OC(=O)O[B]OC(C)CF + FC(F)(F)OC1=NN=N[N]1 | 126.4 |
| C-O | COC(=O)OC(=O)OB(OC(C)CF)n1[c]nnn1 + [O]C(F)(F)F | 113.7 |
| C-F | [CH2]C(C)OB(OC(=O)OC(=O)OC)n1nnnc1OC(F)(F)F + [F] | 112.0 |
| C-H | [CH2]C(CF)OB(OC(=O)OC(=O)OC)n1nnnc1OC(F)(F)F + [H] | 104.2 |
| C-O | C[O] + CC(CF)OB(OC(=O)O[C]=O)n1nnnc1OC(F)(F)F | 103.6 |
| C-O | COC(=O)O[C]=O + CC(CF)OB([O])n1nnnc1OC(F)(F)F | 101.9 |
| C-H | [CH2]OC(=O)OC(=O)OB(OC(C)CF)n1nnnc1OC(F)(F)F + [H] | 101.1 |
| C-H | COC(=O)OC(=O)OB(OC(C)[CH]F)n1nnnc1OC(F)(F)F + [H] | 100.5 |
| C-O | COC(=O)OC(=O)OB([O])n1nnnc1OC(F)(F)F + C[CH]CF | 98.0 |
| C-H | COC(=O)OC(=O)OB(O[C](C)CF)n1nnnc1OC(F)(F)F + [H] | 98.0 |
| C-O | CO[C]=O + CC(CF)OB(OC([O])=O)n1nnnc1OC(F)(F)F | 92.7 |
| C-O | COC([O])=O + CC(CF)OB(O[C]=O)n1nnnc1OC(F)(F)F | 91.4 |
| C-C | COC(=O)OC(=O)OB(O[CH]CF)n1nnnc1OC(F)(F)F + [CH3] | 89.9 |
| C-C | C[CH]OB(OC(=O)OC(=O)OC)n1nnnc1OC(F)(F)F + [CH2]F | 89.7 |
| C-O | [CH3] + CC(CF)OB(OC(=O)OC([O])=O)n1nnnc1OC(F)(F)F | 89.6 |
| C-O | COC(=O)OC(=O)OB(OC(C)CF)n1nnnc1[O] + F[C](F)F | 80.1 |

COC(=O)OCCc1nnncc1C

| bond | radicals formed | bond dissociation enthalpy (kcal/mol) |
| --- | --- | --- |
| C-H | COC(=O)OCCc1nnn[c]c1C + [H] | 107.2 |
| C-C | COC(=O)OCCc1[c]cnnn1 + [CH3] | 103.9 |
| C-O | C[O] + Cc1cnnnc1CCO[C]=O | 102.9 |
| C-O | CO[C]=O + Cc1cnnnc1CC[O] | 102.6 |
| C-C | [CH2]COC(=O)OC + Cc1[c]nnnc1 | 101.4 |
| C-H | [CH2]OC(=O)OCCc1nnncc1C + [H] | 99.9 |
| C-H | COC(=O)O[CH]Cc1nnncc1C + [H] | 99.2 |
| C-O | COC([O])=O + [CH2]Cc1nnncc1C | 90.9 |
| C-H | COC(=O)OC[CH]c1nnncc1C + [H] | 90.8 |
| C-H | [CH2]c1cnnnc1CCOC(=O)OC + [H] | 90.3 |
| C-O | [CH3] + Cc1cnnnc1CCOC([O])=O | 88.5 |
| C-C | [CH2]OC(=O)OC + [CH2]c1nnncc1C | 80.6 |